# Calculated electron affinities of radicals (isolated molecules, 298.15 K, ±3 kJ/mol)

radical: anion | electron affinity (kJ/mol)
- Cc1ccc(C=NC(=O)[CH]S(C)(=O)=O)cc1: Cc1ccc(C=NC(=O)[CH-]S(C)(=O)=O)cc1 | 320
- [CH2]S(=O)(=O)CC(=O)N=Cc1ccc(C)cc1: [CH2-]S(=O)(=O)CC(=O)N=Cc1ccc(C)cc1 | 249
- Cc1ccc([CH]C(=O)N=CCC(=O)O)cc1: Cc1ccc([CH-]C(=O)N=CCC(=O)O)cc1 | 287
- Cc1ccc(CC(=O)N=C[CH]C(=O)O)cc1: Cc1ccc(CC(=O)N=C[CH-]C(=O)O)cc1 | 313
- Cc1ccc(CC(=O)N=CCC([O])=O)cc1: Cc1ccc(CC(=O)N=CCC(=O)[O-])cc1 | 392